Computed isomers (isolated molecules, 298.15 K, from a machine-learned potential, ±1.9 kJ/mol):

C8H13NS:

isomer: ΔH relative to the lowest isomer listed (kJ/mol)
CCc1nc(C(C)C)cs1: 0
C1C[C@@H]2C[C@@H]3S[C@@H]3[C@@H]2CN1: 88
C[C@@H]1C[C@@H](C#N)CC[C@H]1S: 8
C#CC1CCN(SC)CC1: 238
C=CC(C=C)N/C=C\SC: 221
C#CN1CCC(SC)CC1: 236
CC[C@@H]1CSCC[C@@H]1C#N: 21
CSc1ccc(C(C)C)[nH]1: 36
CCc1csc(C(C)C)n1: 0
CCc1ccc(N(C)C)s1: 86
CS[C@H]1CC[C@H](C#N)CC1: 24
N#C[C@@H]1CCCCC[C@@H]1S: 43

C5H5NO4:

COC(=O)c1nc(O)co1: 36
CC(=O)Oc1nc(O)co1: 19
O=C(O)c1nc(CO)co1: 7
CC(=O)Oc1coc(O)n1: 0